**Geometry and vibrations (computed, gas phase, Å, at the energy minimum)**

**CS(=O)(=O)[C@@H]1CO[C@@H](Cl)C1, C5H9ClO3S**

Frequencies (harmonic, cm-1): 46, 58, 114, 156, 199, 213, 273, 307, 347, 391, 414, 503, 527, 598, 638, 749, 796, 820, 938, 954, 966, 968, 980, 990, 1054, 1091, 1153, 1182, 1198, 1234, 1282, 1292, 1307, 1337, 1341, 1354, 1380, 1410, 1462, 1463, 1487, 1518, 3060, 3069, 3084, 3108, 3144, 3155, 3167, 3168, 3173
Zero-point energy: 92.4 kcal/mol
Entropy at 298.15 K (vibrations below 60 cm^-1 counted as 60): 422.4 J/(mol K)
Rotational constants (GHz): 2.209, 0.572, 0.544

19
CS(=O)(=O)[C@@H]1CO[C@@H](Cl)C1 C5H9ClO3S
C 0.471 0.693 0.938
H 0.576 -2.459 0.503
O -0.002 -1.253 2.083
O -2.212 0.390 -0.501
C -0.465 1.352 -2.168
C 0.807 -0.145 2.157
H 1.248 1.404 0.680
C -0.114 -1.645 0.711
H 0.672 0.333 3.119
S -1.068 -0.033 -1.255
H 1.141 -0.570 -0.718
H -1.248 1.595 -2.883
Cl 2.571 -0.609 2.092
O -1.172 -1.150 -2.149
C 0.252 -0.393 -0.116
H -0.301 2.187 -1.492
H -0.468 1.212 1.136
H -1.135 -1.980 0.552
H 0.446 1.070 -2.688

**CS(=O)(=O)[C@@H]1CO[C@H](Cl)C1, C5H9ClO3S**

Frequencies (harmonic, cm-1): 57, 76, 145, 178, 196, 231, 299, 326, 341, 406, 416, 424, 521, 588, 637, 732, 790, 818, 939, 960, 966, 968, 986, 1011, 1057, 1105, 1140, 1164, 1189, 1241, 1270, 1299, 1309, 1325, 1348, 1361, 1376, 1401, 1453, 1458, 1498, 1521, 3061, 3069, 3087, 3096, 3152, 3166, 3169, 3170, 3190
Zero-point energy: 92.5 kcal/mol
Entropy at 298.15 K (vibrations below 60 cm^-1 counted as 60): 416.3 J/(mol K)
Rotational constants (GHz): 1.795, 0.697, 0.635

19
CS(=O)(=O)[C@@H]1CO[C@H](Cl)C1 C5H9ClO3S
C 0.758 -0.580 -0.167
O 1.407 1.035 -2.087
H 1.663 -1.122 -0.443
H 0.443 -0.008 3.093
C -1.096 1.173 -1.434
H -1.921 0.566 -1.075
Cl -1.454 0.901 2.054
H 2.056 0.281 1.339
C -0.302 -1.542 0.385
C 0.077 -0.090 2.077
O -0.195 -1.413 1.803
H 0.883 1.438 0.728
C 1.033 0.395 0.990
H -0.859 1.966 -0.733
H -1.310 -1.269 0.066
H -1.329 1.588 -2.412
O -0.064 -0.908 -2.590
S 0.326 0.167 -1.724
H -0.116 -2.578 0.130

**CS(=O)(=O)[C@@H]1CO[C@H](N)C1, C5H11NO3S**

Frequencies (harmonic, cm-1): 54, 68, 161, 183, 218, 243, 302, 323, 330, 369, 432, 444, 507, 525, 600, 674, 735, 796, 814, 860, 942, 959, 970, 984, 1012, 1024, 1090, 1103, 1150, 1170, 1198, 1237, 1256, 1294, 1308, 1333, 1354, 1356, 1370, 1387, 1453, 1460, 1462, 1501, 1528, 1672, 3015, 3022, 3067, 3079, 3094, 3130, 3141, 3170, 3185, 3519, 3611
Zero-point energy: 109.0 kcal/mol
Entropy at 298.15 K (vibrations below 60 cm^-1 counted as 60): 414.5 J/(mol K)
Rotational constants (GHz): 2.266, 0.810, 0.759

21
CS(=O)(=O)[C@@H]1CO[C@H](N)C1 C5H11NO3S
H -1.596 0.257 0.358
H -1.047 2.435 -0.413
C -1.207 -0.242 -0.529
H -0.683 0.463 -2.517
H 1.214 -1.099 -1.944
C -0.044 -1.181 -0.188
O 0.816 0.770 -1.144
H -0.119 1.005 1.976
H -0.730 2.733 -1.992
C 0.742 0.349 2.055
S 0.296 -1.290 1.560
H 1.045 0.250 3.095
H 1.566 0.707 1.446
N -1.159 2.079 -1.353
H 2.092 -0.682 -0.462
H -2.038 -0.767 -0.991
H -0.235 -2.224 -0.441
C 1.138 -0.596 -0.975
O 1.457 -2.120 1.710
O -0.927 -1.637 2.224
C -0.584 0.789 -1.476

**CS(=O)(=O)[C@@H]1CO[C@@H](O)C1, C5H10O4S**

Frequencies (harmonic, cm-1): 48, 77, 146, 188, 200, 237, 290, 328, 372, 404, 432, 468, 513, 548, 653, 737, 788, 797, 880, 935, 954, 967, 972, 992, 1027, 1078, 1108, 1131, 1162, 1203, 1235, 1245, 1263, 1307, 1333, 1358, 1362, 1372, 1402, 1441, 1455, 1461, 1501, 1527, 3062, 3067, 3083, 3096, 3103, 3140, 3152, 3170, 3185, 3828
Zero-point energy: 101.2 kcal/mol
Entropy at 298.15 K (vibrations below 60 cm^-1 counted as 60): 411.4 J/(mol K)
Rotational constants (GHz): 2.514, 0.782, 0.742

20
CS(=O)(=O)[C@@H]1CO[C@@H](O)C1 C5H10O4S
H 1.581 0.784 1.133
C 0.221 -0.946 0.970
H 0.885 -1.417 1.689
O 0.260 -0.819 -1.377
H -1.507 1.192 -1.301
H -2.268 0.371 0.097
H -2.528 2.116 -0.159
H 0.962 1.099 -1.559
S -0.448 1.740 0.744
O -0.879 1.716 2.112
H -0.766 -0.875 1.421
C 0.745 0.429 0.531
C -1.826 1.293 -0.269
O 0.132 2.932 0.193
C 1.125 0.224 -0.935
H 1.341 -3.070 -1.151
H 2.167 -0.086 -1.010
H -0.716 -2.328 -0.485
O 1.321 -2.597 -0.316
C 0.197 -1.756 -0.327